Geometry and vibrations (computed, isolated molecules, Å, at the energy minimum):

**CN(C)C[SiH3], C3H11NSi**

Frequencies (harmonic, cm-1): 47, 149, 200, 264, 281, 371, 385, 427, 532, 598, 774, 866, 876, 946, 966, 972, 1064, 1072, 1121, 1160, 1191, 1280, 1301, 1333, 1443, 1454, 1478, 1493, 1503, 1507, 1516, 2246, 2252, 2263, 2910, 2932, 2939, 3049, 3077, 3085, 3125, 3134
Zero-point energy: 356 kJ/mol
Entropy at 298.15 K (vibrations below 60 cm^-1 counted as 60): 351.2 J/(mol K)
Rotational constants (GHz): 7.690, 2.138, 1.826

16
C3H11NSi
C 1.1784 0.3370 -0.9420
H -1.3475 1.6962 2.6184
H 0.4677 -2.0272 -1.7567
C -0.7792 0.1599 0.4351
C -0.3202 -1.4750 -1.2467
Si -0.1954 0.9931 2.0166
N 0.2677 -0.5735 -0.2709
H -0.9709 -2.1876 -0.7436
H -0.9123 -0.9349 -2.0026
H 1.6500 1.0042 -0.2242
H 0.3045 -0.0230 2.9610
H 1.9584 -0.2341 -1.4423
H 0.6611 0.9526 -1.6959
H -1.2889 0.8841 -0.2254
H 0.8723 1.9834 1.7737
H -1.5459 -0.5554 0.7455

**CN(C)[SiH2]CN, C3H12N2Si**

Frequencies (harmonic, cm-1): 49, 82, 150, 174, 218, 246, 257, 269, 355, 376, 580, 632, 697, 738, 772, 868, 919, 975, 1025, 1076, 1096, 1119, 1129, 1178, 1224, 1252, 1329, 1357, 1451, 1476, 1488, 1490, 1500, 1517, 1534, 1660, 2179, 2258, 2964, 2977, 2979, 3037, 3044, 3050, 3102, 3117, 3505, 3592
Zero-point energy: 407 kJ/mol
Entropy at 298.15 K (vibrations below 60 cm^-1 counted as 60): 388.3 J/(mol K)
Rotational constants (GHz): 4.216, 1.757, 1.587

18
C3H12N2Si
C 0.8994 -0.0225 -1.8514
H -2.3387 -0.7382 0.6750
H 2.3982 -1.4374 -1.8305
H 0.9579 2.1325 -0.0900
H 1.2787 0.6162 -2.6532
H -1.5423 1.0662 2.2792
H 0.1584 1.5519 2.1823
H -1.0567 -1.7795 1.3067
H -0.2730 -0.0317 2.8337
H 0.1562 -0.6841 -2.3174
C -1.2808 -1.0067 0.5668
Si 0.0541 1.0868 -0.6050
C -0.5248 0.7120 2.0734
N 2.0224 -0.7231 -1.2231
N -0.4029 0.1333 0.7494
H -1.0849 1.7425 -1.3032
H -1.1431 -1.4427 -0.4224
H 1.7219 -1.1757 -0.3702